# Electron affinities of radicals, calculated (isolated molecules, 298.15 K, ±0.5 kcal/mol)

radical: anion, electron affinity (kcal/mol)
CC(C)CC=CC(=O)[CH]C(F)(F)F: CC(C)CC=CC(=O)[CH-]C(F)(F)F, 66.7
CP(C)CC(C[O])C1CC1: CP(C)CC(C[O-])C1CC1, 50.8
CSC1[CH]C(=O)N(CN)C1: CSC1[CH-]C(=O)N(CN)C1, 46.4
CSC1CC(=O)N(C[NH])C1: CSC1CC(=O)N(C[NH-])C1, 38.6